Torsional energies, calculated (gas phase, the rest relaxed at each angle, atoms numbered as in the SMILES, hydrogens last, from a machine-learned potential, ±0.004 eV):

CC(=C=O)c1cccs1:

C1-C2-C5-C6 angle (degrees),torsional energy (eV)
0,0.000
60,0.067
120,0.045
180,0.015
240,0.045
300,0.067

BCc1ccncc1:

B1-C2-C3-C4 angle (degrees),torsional energy (eV)
0,0.070
60,0.009
120,0.009
180,0.070
240,0.009
300,0.009

N#Cc1ccc([C@@H]2C=CC=CC2=O)cc1:

C5-C6-C7-C8 angle (degrees),torsional energy (eV)
0,0.036
60,0.023
120,0.095
180,0.037
240,0.024
300,0.092

CC#CC[C@@H](N)C#N:

C3-C4-C5-N6 angle (degrees),torsional energy (eV)
0,0.260
60,0.081
120,0.200
180,0.034
240,0.227
300,0.000